Calculated conformers (gas phase, atoms numbered as in the SMILES, hydrogens last, machine-learned potential, ±0.004 eV)

**C#Cc1coc(C(=O)O[C@H](Oc2cncnc2)N(C)C2(Cl)CC2)c1**

conformer: shape, ΔE (eV)
1: O5-C6-C7-O8 1°; C6-C7-O9-C10 -175°; C7-O9-C10-O11 -156°; O9-C10-O11-C12 77°; C10-O11-C12-C13 172°, 0.000
2: O5-C6-C7-O8 3°; C6-C7-O9-C10 -177°; C7-O9-C10-O11 -87°; O9-C10-O11-C12 160°; C10-O11-C12-C13 15°, 0.054
3: O5-C6-C7-O8 179°; C6-C7-O9-C10 -178°; C7-O9-C10-O11 -90°; O9-C10-O11-C12 162°; C10-O11-C12-C13 -169°, 0.065
4: O5-C6-C7-O8 2°; C6-C7-O9-C10 -174°; C7-O9-C10-O11 -123°; O9-C10-O11-C12 171°; C10-O11-C12-C13 -6°, 0.068
5: O5-C6-C7-O8 -180°; C6-C7-O9-C10 -178°; C7-O9-C10-O11 -116°; O9-C10-O11-C12 61°; C10-O11-C12-C13 -108°, 0.069

**C#Cc1coc([C@H](C=O)O[C@]2(C#N)C[C@H]2CN)n1**

1: O5-C6-C7-C8 -108°; C6-C7-C8-O9 42°; C6-C7-O10-C11 -63°; C7-O10-C11-C12 -56°; C14-C15-C16-N17 150°, 0.000
2: O5-C6-C7-C8 -151°; C6-C7-C8-O9 -134°; C6-C7-O10-C11 43°; C7-O10-C11-C12 -73°; C14-C15-C16-N17 159°, 0.004
3: O5-C6-C7-C8 61°; C6-C7-C8-O9 -124°; C6-C7-O10-C11 -66°; C7-O10-C11-C12 -59°; C14-C15-C16-N17 156°, 0.045
4: O5-C6-C7-C8 -139°; C6-C7-C8-O9 71°; C6-C7-O10-C11 -67°; C7-O10-C11-C12 -64°; C14-C15-C16-N17 -89°, 0.071
5: O5-C6-C7-C8 -116°; C6-C7-C8-O9 -129°; C6-C7-O10-C11 -60°; C7-O10-C11-C12 -55°; C14-C15-C16-N17 150°, 0.079

**C#Cc1coc([C@H](C=O)O[C@@]2(C#N)C[C@@H]2CN)n1**

1: O5-C6-C7-C8 52°; C6-C7-C8-O9 43°; C6-C7-O10-C11 -59°; C7-O10-C11-C12 80°; C14-C15-C16-N17 -157°, 0.000
2: O5-C6-C7-C8 58°; C6-C7-C8-O9 30°; C6-C7-O10-C11 -69°; C7-O10-C11-C12 -65°; C14-C15-C16-N17 -153°, 0.051
3: O5-C6-C7-C8 -171°; C6-C7-C8-O9 -136°; C6-C7-O10-C11 -132°; C7-O10-C11-C12 78°; C14-C15-C16-N17 -144°, 0.061
4: O5-C6-C7-C8 -136°; C6-C7-C8-O9 71°; C6-C7-O10-C11 -64°; C7-O10-C11-C12 -63°; C14-C15-C16-N17 -155°, 0.072
5: O5-C6-C7-C8 -168°; C6-C7-C8-O9 -128°; C6-C7-O10-C11 -145°; C7-O10-C11-C12 67°; C14-C15-C16-N17 -152°, 0.073